Calculated enthalpies of isomers of C6H7ClF2O2 (gas phase, 298.15 K, ±0.5 kcal/mol)

| isomer | enthalpy above the lowest of these (kcal/mol) |
| --- | --- |
| O=C(CCl)CCC(=O)C(F)F | 16.0 |
| O=C(CCCl)C(=O)CC(F)F | 14.6 |
| O=C1OC[C@H](C(F)F)[C@H]1CCl | 0.0 |
| O=C1OC[C@H](CCl)[C@H]1C(F)F | 0.0 |